Conformers (computed, isolated molecules, atoms numbered as in the SMILES, hydrogens last, ±0.1 kcal/mol)

**O[C@H](c1ccccc1)[C@H]1CCCc2ccccc21**

| conformer | shape | energy above the lowest (kcal/mol) |
| --- | --- | --- |
| 1 | H19-O1-C2-C3 -54°; O1-C2-C3-C4 159°; O1-C2-C9-C10 68° | 0.00 |
| 2 | H19-O1-C2-C3 179°; O1-C2-C3-C4 -48°; O1-C2-C9-C10 179° | 0.16 |
| 3 | H19-O1-C2-C3 -54°; O1-C2-C3-C4 158°; O1-C2-C9-C10 61° | 0.46 |
| 4 | H19-O1-C2-C3 80°; O1-C2-C3-C4 -11°; O1-C2-C9-C10 -76° | 0.66 |
| 5 | H19-O1-C2-C3 179°; O1-C2-C3-C4 160°; O1-C2-C9-C10 65° | 0.75 |

**O[C@H](c1ccccc1)[C@@H]1CCCc2ccccc21**

| conformer | shape | energy above the lowest (kcal/mol) |
| --- | --- | --- |
| 1 | H19-O1-C2-C3 -46°; O1-C2-C3-C4 137°; O1-C2-C9-C10 -51° | 0.00 |
| 2 | H19-O1-C2-C3 177°; O1-C2-C3-C4 -16°; O1-C2-C9-C10 68° | 0.06 |
| 3 | H19-O1-C2-C3 177°; O1-C2-C3-C4 164°; O1-C2-C9-C10 70° | 0.34 |
| 4 | H19-O1-C2-C3 -43°; O1-C2-C3-C4 128°; O1-C2-C9-C10 -167° | 1.09 |

**CC(=O)CCNC(=O)[C@H](N)c1ccc(F)cc1**

| conformer | shape | energy above the lowest (kcal/mol) |
| --- | --- | --- |
| 1 | C1-C2-C4-C5 -173°; C2-C4-C5-N6 65°; C4-C5-N6-C7 76°; C5-N6-C7-O8 2°; N6-C7-C9-N10 23° | 0.00 |
| 2 | C1-C2-C4-C5 -168°; C2-C4-C5-N6 60°; C4-C5-N6-C7 74°; C5-N6-C7-O8 18°; N6-C7-C9-N10 -156° | 0.25 |
| 3 | C1-C2-C4-C5 86°; C2-C4-C5-N6 53°; C4-C5-N6-C7 -88°; C5-N6-C7-O8 -14°; N6-C7-C9-N10 -30°; hydrogen bond N6-H···N10 2.13 Å | 0.38 |
| 4 | C1-C2-C4-C5 -175°; C2-C4-C5-N6 65°; C4-C5-N6-C7 80°; C5-N6-C7-O8 5°; N6-C7-C9-N10 -9° | 1.48 |

**CCC1=C[C@H]1O**

| conformer | shape | energy above the lowest (kcal/mol) |
| --- | --- | --- |
| 1 | C1-C2-C3-C4 3°; C4-C5-O6-H14 26° | 0.00 |
| 2 | C1-C2-C3-C4 123°; C4-C5-O6-H14 27° | 0.31 |
| 3 | C1-C2-C3-C4 -119°; C4-C5-O6-H14 28° | 0.32 |
| 4 | C1-C2-C3-C4 178°; C4-C5-O6-H14 26° | 1.19 |

**C[C@H](O[C@@H]1CCC[C@H]1S(C)(=O)=O)Sc1nnno1**

| conformer | shape | energy above the lowest (kcal/mol) |
| --- | --- | --- |
| 1 | C1-C2-O3-C4 170°; C2-O3-C4-C5 -76°; C7-C8-S9-C10 -174°; C1-C2-S13-C14 -140°; C2-S13-C14-N15 -2° | 0.00 |
| 2 | C1-C2-O3-C4 171°; C2-O3-C4-C5 -74°; C7-C8-S9-C10 -158°; C1-C2-S13-C14 70°; C2-S13-C14-N15 -16° | 0.95 |
| 3 | C1-C2-O3-C4 143°; C2-O3-C4-C5 -163°; C7-C8-S9-C10 -64°; C1-C2-S13-C14 -92°; C2-S13-C14-N15 17° | 1.13 |
| 4 | C1-C2-O3-C4 169°; C2-O3-C4-C5 -75°; C7-C8-S9-C10 -72°; C1-C2-S13-C14 -138°; C2-S13-C14-N15 -4° | 1.37 |
| 5 | C1-C2-O3-C4 160°; C2-O3-C4-C5 -83°; C7-C8-S9-C10 -172°; C1-C2-S13-C14 74°; C2-S13-C14-N15 157° | 2.17 |

**C=C[C@H]1CC[C@H](C(F)F)C1=O**

| conformer | shape | energy above the lowest (kcal/mol) |
| --- | --- | --- |
| 1 | C1-C2-C3-C4 11°; C5-C6-C7-F8 64° | 0.00 |
| 2 | C1-C2-C3-C4 122°; C5-C6-C7-F8 64° | 0.51 |
| 3 | C1-C2-C3-C4 2°; C5-C6-C7-F8 -52° | 1.03 |
| 4 | C1-C2-C3-C4 -121°; C5-C6-C7-F8 -53° | 1.52 |
| 5 | C1-C2-C3-C4 136°; C5-C6-C7-F8 67° | 1.78 |